Calculated proton affinities (isolated molecules, 298.15 K, ±2 kJ/mol)

**CN(C)CSCC(=O)O**

| ion formed | atom | proton affinity (kJ/mol) |
| --- | --- | --- |
| C[NH+](C)CSCC(=O)O | N | 975.4 |

**CCC1CCCC(F)O1**

| ion formed | atom | proton affinity (kJ/mol) |
| --- | --- | --- |
| CCC1CCCC(F)[OH+]1 | O | 814.7 |

**CP(C)C(O)CC=O**

| ion formed | atom | proton affinity (kJ/mol) |
| --- | --- | --- |
| C[PH+](C)C(O)CC=O | P | 943.1 |
| CP(C)C([OH2+])CC=O | O | 839.1 |
| CP(C)C(O)CC=[OH+] | O | 838.2 |